# Computed bond strengths (isolated molecules, 298.15 K, machine-learned potential, ±1.9 kJ/mol)

## CC(=O)NCC=O

{"bond": "N-H", "radicals_formed": "CC(=O)[N]CC=O + hydrogen atom, [H]", "bond_dissociation_enthalpy_kj_per_mol": 456.0}
{"bond": "C-H", "radicals_formed": "[CH2]C(=O)NCC=O + hydrogen atom, [H]", "bond_dissociation_enthalpy_kj_per_mol": 411.9}
{"bond": "C-N", "radicals_formed": "acetyl radical, C[C]=O + [NH]CC=O", "bond_dissociation_enthalpy_kj_per_mol": 407.3}
{"bond": "C-H", "radicals_formed": "CC(=O)NC[C]=O + hydrogen atom, [H]", "bond_dissociation_enthalpy_kj_per_mol": 382.5}
{"bond": "C-N", "radicals_formed": "CC([NH])=O + [CH2]C=O", "bond_dissociation_enthalpy_kj_per_mol": 374.3}
{"bond": "C-C", "radicals_formed": "methyl radical, [CH3] + O=[C]NCC=O", "bond_dissociation_enthalpy_kj_per_mol": 373.9}
{"bond": "C-H", "radicals_formed": "CC(=O)N[CH]C=O + hydrogen atom, [H]", "bond_dissociation_enthalpy_kj_per_mol": 333.7}
{"bond": "C-C", "radicals_formed": "[CH2]NC(C)=O + formyl radical, [CH]=O", "bond_dissociation_enthalpy_kj_per_mol": 326.2}

## CCC=Cc1ncsn1

{"bond": "C-C", "radicals_formed": "[CH]=CCC + [c]1ncsn1", "bond_dissociation_enthalpy_kj_per_mol": 508.7}
{"bond": "C-H", "radicals_formed": "CCC=[C]c1ncsn1 + hydrogen atom, [H]", "bond_dissociation_enthalpy_kj_per_mol": 471.6}
{"bond": "C-H", "radicals_formed": "CCC=Cc1n[c]sn1 + hydrogen atom, [H]", "bond_dissociation_enthalpy_kj_per_mol": 469.0}
{"bond": "C-H", "radicals_formed": "CC[C]=Cc1ncsn1 + hydrogen atom, [H]", "bond_dissociation_enthalpy_kj_per_mol": 457.5}
{"bond": "C-C", "radicals_formed": "ethyl radical, [CH2]C + [CH]=Cc1ncsn1", "bond_dissociation_enthalpy_kj_per_mol": 429.4}
{"bond": "C-H", "radicals_formed": "[CH2]CC=Cc1ncsn1 + hydrogen atom, [H]", "bond_dissociation_enthalpy_kj_per_mol": 426.1}
{"bond": "C-H", "radicals_formed": "C[CH]C=Cc1ncsn1 + hydrogen atom, [H]", "bond_dissociation_enthalpy_kj_per_mol": 341.2}
{"bond": "C-C", "radicals_formed": "methyl radical, [CH3] + [CH2]C=Cc1ncsn1", "bond_dissociation_enthalpy_kj_per_mol": 299.8}

## N#CCC=C=CS

{"bond": "C-C", "radicals_formed": "[C]#N + [CH2]C=C=CS", "bond_dissociation_enthalpy_kj_per_mol": 441.9}
{"bond": "C-H", "radicals_formed": "N#CCC=C=[C]S + hydrogen atom, [H]", "bond_dissociation_enthalpy_kj_per_mol": 368.9}
{"bond": "C-H", "radicals_formed": "N#CC[C]=C=CS + hydrogen atom, [H]", "bond_dissociation_enthalpy_kj_per_mol": 362.6}
{"bond": "C-H", "radicals_formed": "N#C[CH]C=C=CS + hydrogen atom, [H]", "bond_dissociation_enthalpy_kj_per_mol": 342.6}
{"bond": "S-H", "radicals_formed": "N#CCC=C=C[S] + hydrogen atom, [H]", "bond_dissociation_enthalpy_kj_per_mol": 339.2}
{"bond": "C-C", "radicals_formed": "[CH2]C#N + [CH]=C=CS", "bond_dissociation_enthalpy_kj_per_mol": 281.1}
{"bond": "C-S", "radicals_formed": "[CH]=C=CCC#N + sulfanyl radical, [SH]", "bond_dissociation_enthalpy_kj_per_mol": 268.9}

## FCC1CCO1

{"bond": "C-F", "radicals_formed": "fluorine atom, [F] + [CH2]C1CCO1", "bond_dissociation_enthalpy_kj_per_mol": 469.3}
{"bond": "C-H", "radicals_formed": "FCC1[CH]CO1 + hydrogen atom, [H]", "bond_dissociation_enthalpy_kj_per_mol": 429.2}
{"bond": "C-H", "radicals_formed": "F[CH]C1CCO1 + hydrogen atom, [H]", "bond_dissociation_enthalpy_kj_per_mol": 415.2}
{"bond": "C-H", "radicals_formed": "FCC1C[CH]O1 + hydrogen atom, [H]", "bond_dissociation_enthalpy_kj_per_mol": 401.5}
{"bond": "C-H", "radicals_formed": "FC[C]1CCO1 + hydrogen atom, [H]", "bond_dissociation_enthalpy_kj_per_mol": 391.2}
{"bond": "C-C", "radicals_formed": "[CH2]F + [CH]1CCO1", "bond_dissociation_enthalpy_kj_per_mol": 375.3}

## C=C(C)C(=C)C=CC

{"bond": "C-H", "radicals_formed": "[CH]=C(C=CC)C(=C)C + hydrogen atom, [H]", "bond_dissociation_enthalpy_kj_per_mol": 469.9}
{"bond": "C-H", "radicals_formed": "[CH]=C(C)C(=C)C=CC + hydrogen atom, [H]", "bond_dissociation_enthalpy_kj_per_mol": 469.0}
{"bond": "C-H", "radicals_formed": "C=C(C)C(=C)C=[C]C + hydrogen atom, [H]", "bond_dissociation_enthalpy_kj_per_mol": 454.7}
{"bond": "C-C", "radicals_formed": "C=[C]C(=C)C + [CH]=CC", "bond_dissociation_enthalpy_kj_per_mol": 437.9}
{"bond": "C-C", "radicals_formed": "[CH]=CC(=C)C(=C)C + methyl radical, [CH3]", "bond_dissociation_enthalpy_kj_per_mol": 428.7}
{"bond": "C-H", "radicals_formed": "C=C(C)C(=C)[C]=CC + hydrogen atom, [H]", "bond_dissociation_enthalpy_kj_per_mol": 426.2}
{"bond": "C-C", "radicals_formed": "C=[C]C + C=[C]C=CC", "bond_dissociation_enthalpy_kj_per_mol": 417.7}
{"bond": "C-C", "radicals_formed": "C=[C]C(=C)C=CC + methyl radical, [CH3]", "bond_dissociation_enthalpy_kj_per_mol": 382.3}
{"bond": "C-H", "radicals_formed": "[CH2]C(=C)C(=C)C=CC + hydrogen atom, [H]", "bond_dissociation_enthalpy_kj_per_mol": 369.8}
{"bond": "C-H", "radicals_formed": "[CH2]C=CC(=C)C(=C)C + hydrogen atom, [H]", "bond_dissociation_enthalpy_kj_per_mol": 346.3}

## CS(=O)(=O)CCCC#N

{"bond": "C-C", "radicals_formed": "[CH2]CCS(C)(=O)=O + [C]#N", "bond_dissociation_enthalpy_kj_per_mol": 508.1}
{"bond": "C-H", "radicals_formed": "[CH2]S(=O)(=O)CCCC#N + hydrogen atom, [H]", "bond_dissociation_enthalpy_kj_per_mol": 438.5}
{"bond": "C-H", "radicals_formed": "CS(=O)(=O)[CH]CCC#N + hydrogen atom, [H]", "bond_dissociation_enthalpy_kj_per_mol": 423.0}
{"bond": "C-H", "radicals_formed": "CS(=O)(=O)C[CH]CC#N + hydrogen atom, [H]", "bond_dissociation_enthalpy_kj_per_mol": 414.8}
{"bond": "C-C", "radicals_formed": "[CH2]S(C)(=O)=O + [CH2]CC#N", "bond_dissociation_enthalpy_kj_per_mol": 393.4}
{"bond": "C-H", "radicals_formed": "CS(=O)(=O)CC[CH]C#N + hydrogen atom, [H]", "bond_dissociation_enthalpy_kj_per_mol": 391.8}
{"bond": "C-C", "radicals_formed": "[CH2]CS(C)(=O)=O + [CH2]C#N", "bond_dissociation_enthalpy_kj_per_mol": 345.3}
{"bond": "C-S", "radicals_formed": "methyl radical, [CH3] + N#CCCC[S](=O)=O", "bond_dissociation_enthalpy_kj_per_mol": 304.3}
{"bond": "C-S", "radicals_formed": "C[S](=O)=O + [CH2]CCC#N", "bond_dissociation_enthalpy_kj_per_mol": 302.7}